## Deprotonation enthalpies (calculated, gas phase, 298.15 K, ±0.5 kcal/mol)

### C#CC1CC(N)CCC1=O

{"ion_formed": "C#C[C-]1CC(N)CCC1=O", "atom": "C", "deprotonation_enthalpy_kcal_per_mol": 350.0}
{"ion_formed": "C#CC1CC(N)C[CH-]C1=O", "atom": "C", "deprotonation_enthalpy_kcal_per_mol": 362.7}
{"ion_formed": "[C-]#CC1CC(N)CCC1=O", "atom": "C", "deprotonation_enthalpy_kcal_per_mol": 369.5}
{"ion_formed": "C#CC1CC([NH-])CCC1=O", "atom": "N", "deprotonation_enthalpy_kcal_per_mol": 380.0}

### COC(=O)COC(=O)NCO

{"ion_formed": "COC(=O)COC(=O)[N-]CO", "atom": "N", "deprotonation_enthalpy_kcal_per_mol": 349.5}
{"ion_formed": "COC(=O)[CH-]OC(=O)NCO", "atom": "C", "deprotonation_enthalpy_kcal_per_mol": 358.5}
{"ion_formed": "COC(=O)COC(=O)NC[O-]", "atom": "O", "deprotonation_enthalpy_kcal_per_mol": 361.7}

### CC(O)c1ccco1

{"ion_formed": "CC([O-])c1ccco1", "atom": "O", "deprotonation_enthalpy_kcal_per_mol": 369.0}

### C#CC1CCCC1C=C

{"ion_formed": "[C-]#CC1CCCC1C=C", "atom": "C", "deprotonation_enthalpy_kcal_per_mol": 376.8}

### CS(=O)(=O)C1CC(Cc2ccccc2)OC1=O

{"ion_formed": "CS(=O)(=O)[C-]1CC(Cc2ccccc2)OC1=O", "atom": "C", "deprotonation_enthalpy_kcal_per_mol": 341.3}
{"ion_formed": "[CH2-]S(=O)(=O)C1CC(Cc2ccccc2)OC1=O", "atom": "C", "deprotonation_enthalpy_kcal_per_mol": 358.1}

### CC(=O)Nc1nc[nH]n1

{"ion_formed": "CC(=O)Nc1nc[n-]n1", "atom": "N", "deprotonation_enthalpy_kcal_per_mol": 333.9}
{"ion_formed": "CC(=O)[N-]c1nc[nH]n1", "atom": "N", "deprotonation_enthalpy_kcal_per_mol": 355.0}
{"ion_formed": "[CH2-]C(=O)Nc1nc[nH]n1", "atom": "C", "deprotonation_enthalpy_kcal_per_mol": 371.1}

### CC(=O)c1coc(Br)n1

{"ion_formed": "[CH2-]C(=O)c1coc(Br)n1", "atom": "C", "deprotonation_enthalpy_kcal_per_mol": 357.1}